Calculated bond strengths of CC(C)C(C)Oc1ccn(C(O)N2CCCC(N(C)C)C2)n1 (gas phase, 298.15 K, ±0.03 eV)

bond: radicals formed | bond dissociation enthalpy (eV)
C-O: C[CH]C(C)C + CN(C)C1CCCN(C(O)n2ccc([O])n2)C1 | 2.895
C-N: C[N]C1CCCN(C(O)n2ccc(OC(C)C(C)C)n2)C1 + methyl radical, [CH3] | 3.344
C-N: CC(C)C(C)Oc1ccn(C(O)N2C[CH]CCC2)n1 + C[N]C | 3.494
C-N: CC(C)C(C)Oc1ccn([CH]O)n1 + CN(C)C1CCC[N]C1 | 3.526
C-N: CC(C)C(C)OC1=N[N]C=C1 + CN(C)C1CCCN([CH]O)C1 | 3.706
C-C: isopropyl radical, C[CH]C + C[CH]Oc1ccn(C(O)N2CCCC(N(C)C)C2)n1 | 3.726
C-C: CC(C)[CH]Oc1ccn(C(O)N2CCCC(N(C)C)C2)n1 + methyl radical, [CH3] | 3.823
C-C: methyl radical, [CH3] + C[CH]C(C)Oc1ccn(C(O)N2CCCC(N(C)C)C2)n1 | 3.853
C-H: CC(C)C(C)Oc1ccn([C](O)N2CCCC(N(C)C)C2)n1 + hydrogen atom, [H] | 3.977
C-H: [CH2]N(C)C1CCCN(C(O)n2ccc(OC(C)C(C)C)n2)C1 + hydrogen atom, [H] | 4.058
C-H: CC(C)C(C)Oc1ccn(C(O)N2CCC[C](N(C)C)C2)n1 + hydrogen atom, [H] | 4.104
C-H: CC(C)C(C)Oc1ccn(C(O)N2[CH]C(N(C)C)CCC2)n1 + hydrogen atom, [H] | 4.138
C-H: CC(C)C(C)Oc1ccn(C(O)N2[CH]CCC(N(C)C)C2)n1 + hydrogen atom, [H] | 4.157
C-H: C[C](C)C(C)Oc1ccn(C(O)N2CCCC(N(C)C)C2)n1 + hydrogen atom, [H] | 4.168
C-O: CC(C)C(C)Oc1ccn([CH]N2CCCC(N(C)C)C2)n1 + hydroxyl radical, [OH] | 4.177
C-H: C[C](Oc1ccn(C(O)N2CCCC(N(C)C)C2)n1)C(C)C + hydrogen atom, [H] | 4.251
C-H: CC(C)C(C)Oc1ccn(C(O)N2CC[CH]C(N(C)C)C2)n1 + hydrogen atom, [H] | 4.262
C-H: CC(C)C(C)Oc1ccn(C(O)N2C[CH]CC(N(C)C)C2)n1 + hydrogen atom, [H] | 4.337
C-H: [CH2]C(C)C(C)Oc1ccn(C(O)N2CCCC(N(C)C)C2)n1 + hydrogen atom, [H] | 4.383
C-H: [CH2]C(Oc1ccn(C(O)N2CCCC(N(C)C)C2)n1)C(C)C + hydrogen atom, [H] | 4.436
O-H: CC(C)C(C)Oc1ccn(C([O])N2CCCC(N(C)C)C2)n1 + hydrogen atom, [H] | 4.678
C-O: CC(C)C(C)[O] + CN(C)C1CCCN(C(O)n2cc[c]n2)C1 | 4.691
C-H: CC(C)C(C)Oc1c[c]n(C(O)N2CCCC(N(C)C)C2)n1 + hydrogen atom, [H] | 5.199
C-H: CC(C)C(C)Oc1[c]cn(C(O)N2CCCC(N(C)C)C2)n1 + hydrogen atom, [H] | 5.258